Calculated enthalpies of homolysis of CSc1cc2ccc(C(F)(F)F)cc2o1 (isolated molecules, 298.15 K, ±0.03 eV):

bond	radicals formed	enthalpy of homolysis (eV)
C-H	CSc1[c]c2ccc(C(F)(F)F)cc2o1 + [H]	5.234
C-F	CSc1cc2ccc([C](F)F)cc2o1 + [F]	5.144
C-H	CSc1cc2ccc(C(F)(F)F)[c]c2o1 + [H]	5.063
C-H	CSc1cc2c[c]c(C(F)(F)F)cc2o1 + [H]	4.966
C-H	CSc1cc2[c]cc(C(F)(F)F)cc2o1 + [H]	4.946
C-C	CSc1cc2cc[c]cc2o1 + F[C](F)F	4.809
C-H	[CH2]Sc1cc2ccc(C(F)(F)F)cc2o1 + [H]	4.149
C-S	C[S] + FC(F)(F)c1ccc2c[c]oc2c1	4.079
C-S	[CH3] + FC(F)(F)c1ccc2cc([S])oc2c1	2.695